Tautomers, computed (isolated molecules, 298.15 K, ±0.5 kcal/mol)

tautomer A: tautomer B, ΔH (A to B) (kcal/mol), ΔG (A to B) (kcal/mol), B at equilibrium (%)
CC(C)=C1NCC(=N)N1: CC(C)c1nc(N)c[nH]1, -17.0, -16.6, >99
CC(C)c1ncc(N)[nH]1: CC(C)c1nc(N)c[nH]1, -2.6, -2.1, 97
CC(C)C1=NC(=N)CN1: CC(C)c1nc(N)c[nH]1, -7.5, -7.7, >99
CC(C)=C1NC=C(N)N1: CC(C)c1nc(N)c[nH]1, -28.5, -27.7, >99
CC(O)=Nc1cccc(CC[N+](=O)[O-])c1: CC(=O)Nc1cccc(CC[N+](=O)[O-])c1, -8.9, -9.6, >99
C=C(O)Nc1cccc(CC=[N+]([O-])O)c1: CC(=O)Nc1cccc(CC[N+](=O)[O-])c1, -36.2, -36.7, >99
CC(=O)Nc1cccc(CC=[N+]([O-])O)c1: CC(=O)Nc1cccc(CC[N+](=O)[O-])c1, -11.9, -11.7, >99
CC(O)=Nc1cccc(CC=[N+]([O-])O)c1: CC(=O)Nc1cccc(CC[N+](=O)[O-])c1, -21.5, -22.0, >99